Electron affinities of radicals, calculated (isolated molecules, 298.15 K, machine-learned potential, ±0.5 kcal/mol)

| radical | anion | electron affinity (kcal/mol) |
| --- | --- | --- |
| CS(=O)(=O)[CH]C(N)CN | CS(=O)(=O)[CH-]C(N)CN | 51.5 |
| CS(=O)(=O)CC([NH])CN | CS(=O)(=O)CC([NH-])CN | 40.3 |
| CS(=O)(=O)CC(N)C[NH] | CS(=O)(=O)CC(N)C[NH-] | 39.5 |
| CSC(N)C[CH]C(=O)O | CSC(N)C[CH-]C(=O)O | 46.0 |
| CSC(N)CCC([O])=O | CSC(N)CCC(=O)[O-] | 84.6 |
| CSC(N)C[CH]C(C)=O | CSC(N)C[CH-]C(C)=O | 47.7 |
| [CH2]C(=O)CCC(N)SC | [CH2-]C(=O)CCC(N)SC | 47.3 |
| CSCC([NH])CC(C)=O | CSCC([NH-])CC(C)=O | 32.6 |
| CSCC(N)[CH]C(C)=O | CSCC(N)[CH-]C(C)=O | 47.2 |
| [CH2]C(=O)CC(N)CSC | [CH2-]C(=O)CC(N)CSC | 49.8 |
| CSCC([NH])CO | CSCC([NH-])CO | 36.2 |
| CSCC(N)C[O] | CSCC(N)C[O-] | 50.7 |
| CSCC([NH])O | CSCC([NH-])O | 39.8 |
| CSCC(N)[O] | CSCC(N)[O-] | 54.7 |
| C[Si](C)(C)C(N)CB([O])O | C[Si](C)(C)C(N)CB([O-])O | 71.4 |
| C[Si](C)(C)CC(N)[CH]C(=O)O | C[Si](C)(C)CC(N)[CH-]C(=O)O | 46.5 |
| C[Si](C)(C)CC(N)CC([O])=O | C[Si](C)(C)CC(N)CC(=O)[O-] | 84.2 |
| Cc1ccc(C([NH])C[N+](=O)[O-])cc1 | Cc1ccc(C([NH-])C[N+](=O)[O-])cc1 | 42.4 |
| N#CC([NH])CBr | N#CC([NH-])CBr | 52.3 |